Relaxed molecules: calculated positions (Å); atoms in no particular order

atom  x (Å)   y (Å)   z (Å)
H1    -2.213  2.172   -1.522
H2    0.496   1.392   0.820
C3    2.574   2.119   -1.719
C4    -1.556  1.494   -0.988
C5    -0.355  -4.375  3.146
C6    -0.119  1.698   -1.216
C7    -1.439  -0.513  0.472
C8    -1.437  -2.301  1.861
N9    -2.094  -1.286  1.270
H10   -0.381  -0.674  0.271
H11   -3.209  0.555   -0.093
H12   2.025   2.512   -3.747
C13   0.824   1.599   -0.188
C14   2.176   1.806   -0.433
H15   -0.798  -4.494  4.133
C16   1.672   2.252   -2.760
H17   -0.395  2.153   -3.296
H18   0.720   -4.248  3.265
C19   -0.947  -3.238  2.448
C20   -2.133  0.561   -0.207
F21   3.878   2.321   -1.963
H22   2.910   1.740   0.355
H23   -0.526  -5.293  2.586
C24   0.325   2.050   -2.496

SMILES: CC#C/N=C/C=C\c1ccc(F)cc1

atom  x (Å)   y (Å)   z (Å)
C1    3.031   -3.190  -0.601
H2    -2.029  4.869   0.592
H3    -3.413  5.320   -1.409
C4    -2.655  1.684   -0.353
C5    -3.192  4.307   -1.111
H6    1.438   -0.396  2.081
C7    0.134   0.618   0.781
H8    2.557   -3.019  -1.570
C9    2.491   -2.199  0.386
C10   -1.287  2.513   1.591
C11   1.564   -1.273  0.102
Cl12  -4.660  3.556   -3.249
H13   4.105   -3.037  -0.730
C14   -2.115  2.734   0.398
H15   2.884   -2.258  1.397
H16   0.165   1.540   2.722
H17   -2.489  0.663   -0.039
C18   -2.418  4.044   0.011
H19   4.808   -5.216  -0.048
C20   1.053   -0.327  1.069
H21   3.550   -6.491  0.408
H22   -3.857  1.117   -2.046
C23   -3.437  1.931   -1.473
C24   -0.337  1.571   1.761
H25   1.167   -1.212  -0.907
H26   -0.243  0.689   -0.233
H27   -1.449  3.211   2.403
C28   2.796   -4.604  -0.156
C29   -3.691  3.242   -1.850
C30   3.768   -5.484  0.082
H31   1.762   -4.899  -0.013

SMILES: C=CC/C=C/C=C/C=C\c1ccc(Cl)cc1

atom  x (Å)   y (Å)   z (Å)
H1    0.602   -1.578  -2.183
C2    -0.007  1.386   2.478
C3    -1.787  -2.276  -0.174
C4    0.479   0.572   1.287
C5    1.840   0.700   -1.476
H6    0.746   -1.623  -0.445
H7    2.052   1.787   -1.462
C8    0.182   -1.172  -1.261
H9    -0.137  0.770   -2.129
H10   -1.167  -2.668  0.621
H11   -1.093  1.326   2.567
H12   0.258   2.437   2.366
H13   0.426   1.027   3.409
H14   0.059   2.133   -0.127
H15   0.224   -0.478  1.438
H16   -2.840  -2.513  -0.146
C17   -0.134  1.061   -0.019
H18   1.569   0.620   1.226
O19   2.736   -0.091  -1.642
H20   -1.218  0.944   0.025
C21   0.391   0.341   -1.267
C22   -1.264  -1.540  -1.153
H23   -1.918  -1.162  -1.934

SMILES: C=CC[C@H](C=O)CCC